Conformers of Cc1ccc([P@](C)[C@@H](C)C=O)nc1C, calculated (isolated molecules, atoms numbered as in the SMILES, hydrogens last, ±0.1 kcal/mol)

conformer: shape | ΔE (kcal/mol)
1: C4-C5-P6-C7 -24°; C5-P6-C8-C9 60°; P6-C8-C10-O11 -114° | 0.00
2: C4-C5-P6-C7 -135°; C5-P6-C8-C9 -67°; P6-C8-C10-O11 88° | 0.21
3: C4-C5-P6-C7 -127°; C5-P6-C8-C9 170°; P6-C8-C10-O11 -115° | 0.51
4: C4-C5-P6-C7 -69°; C5-P6-C8-C9 -83°; P6-C8-C10-O11 68° | 1.12